# Calculated bonds broken and formed (gas phase, 298.15 K, bond dissociation enthalpies in kJ/mol, ±2 kJ/mol)

C=CC(C=O)C(=O)OC + water (O) → C=CC(C(=O)O)C(=O)OC + hydrogen ([H][H]); broken C-H in C=CC(C=O)C(=O)OC 377, O-H in water (O) 496; formed C-O in C=CC(C(=O)O)C(=O)OC 455, H-H in hydrogen ([H][H]) 435; ΔH 873 - 890 = -17 kJ/mol